## Calculated conformers (isolated molecules, atoms numbered as in the SMILES, hydrogens last, ±0.1 kcal/mol)

### CC[C@H](CC=O)c1ccco1

conformer,shape,energy above the lowest (kcal/mol)
1,C1-C2-C3-C4 -174°; C2-C3-C4-C5 73°; C3-C4-C5-O6 7°; C2-C3-C7-C8 -116°,0.00
2,C1-C2-C3-C4 -178°; C2-C3-C4-C5 164°; C3-C4-C5-O6 -12°; C2-C3-C7-C8 -125°,0.29
3,C1-C2-C3-C4 -177°; C2-C3-C4-C5 176°; C3-C4-C5-O6 137°; C2-C3-C7-C8 -119°,1.05
4,C1-C2-C3-C4 -176°; C2-C3-C4-C5 64°; C3-C4-C5-O6 -128°; C2-C3-C7-C8 -119°,1.11
5,C1-C2-C3-C4 59°; C2-C3-C4-C5 59°; C3-C4-C5-O6 -126°; C2-C3-C7-C8 120°,1.39

### CC[C@H](CC=O)c1cccs1

conformer,shape,energy above the lowest (kcal/mol)
1,C1-C2-C3-C4 -174°; C2-C3-C4-C5 73°; C3-C4-C5-O6 7°; C2-C3-C7-C8 -116°,0.00
2,C1-C2-C3-C4 -176°; C2-C3-C4-C5 165°; C3-C4-C5-O6 -14°; C2-C3-C7-C8 -126°,0.22
3,C1-C2-C3-C4 -176°; C2-C3-C4-C5 65°; C3-C4-C5-O6 -125°; C2-C3-C7-C8 -117°,0.99
4,C1-C2-C3-C4 -177°; C2-C3-C4-C5 165°; C3-C4-C5-O6 -13°; C2-C3-C7-C8 58°,1.13
5,C1-C2-C3-C4 -68°; C2-C3-C4-C5 163°; C3-C4-C5-O6 -14°; C2-C3-C7-C8 -134°,1.14

### CC[C@H]([SiH3])CC=O

conformer,shape,energy above the lowest (kcal/mol)
1,C1-C2-C3-Si4 -70°; C2-C3-C5-C6 -73°; C3-C5-C6-O7 -8°,0.00
2,C1-C2-C3-Si4 -59°; C2-C3-C5-C6 -162°; C3-C5-C6-O7 3°,0.19
3,C1-C2-C3-Si4 -177°; C2-C3-C5-C6 -90°; C3-C5-C6-O7 -11°,0.65
4,C1-C2-C3-Si4 -68°; C2-C3-C5-C6 -66°; C3-C5-C6-O7 122°,0.67
5,C1-C2-C3-Si4 68°; C2-C3-C5-C6 -56°; C3-C5-C6-O7 119°,0.81

### CCC[C@H](CC=O)P(C)C

conformer,shape,energy above the lowest (kcal/mol)
1,C1-C2-C3-C4 179°; C2-C3-C4-C5 -72°; C3-C4-C5-C6 140°; C4-C5-C6-O7 -5°; C3-C4-P8-C9 -175°,0.00
2,C1-C2-C3-C4 -68°; C2-C3-C4-C5 -62°; C3-C4-C5-C6 97°; C4-C5-C6-O7 13°; C3-C4-P8-C9 -67°,0.20
3,C1-C2-C3-C4 -180°; C2-C3-C4-C5 -131°; C3-C4-C5-C6 67°; C4-C5-C6-O7 5°; C3-C4-P8-C9 -64°,0.43
4,C1-C2-C3-C4 180°; C2-C3-C4-C5 -73°; C3-C4-C5-C6 147°; C4-C5-C6-O7 -7°; C3-C4-P8-C9 65°,0.61
5,C1-C2-C3-C4 63°; C2-C3-C4-C5 -166°; C3-C4-C5-C6 75°; C4-C5-C6-O7 7°; C3-C4-P8-C9 84°,0.67